Bond dissociation enthalpy by substituent, computed (gas phase, 298.15 K, machine-learned potential, ±2 kJ/mol)

| substituent | molecule | product | bond dissociation enthalpy (kJ/mol) |
| --- | --- | --- | --- |
| bromo | C=CCOC(=O)c1cccc(Br)c1 | C=CCO[C]=O + Brc1c[c]ccc1 | 448.5 |
| chloro | C=CCOC(=O)c1cccc(Cl)c1 | C=CCO[C]=O + Clc1c[c]ccc1 | 448.7 |
| mercapto | C=CCOC(=O)c1cccc(S)c1 | C=CCO[C]=O + Sc1c[c]ccc1 | 449.3 |
| nitro | C=CCOC(=O)c1cccc([N+](=O)[O-])c1 | C=CCO[C]=O + O=[N+]([O-])c1c[c]ccc1 | 449.8 |
| methyl | C=CCOC(=O)c1cccc(C)c1 | C=CCO[C]=O + Cc1c[c]ccc1 | 449.9 |
| vinyl | C=CCOC(=O)c1cccc(C=C)c1 | C=CCO[C]=O + C=Cc1c[c]ccc1 | 450.0 |
| carboxy | C=CCOC(=O)c1cccc(C(=O)O)c1 | C=CCO[C]=O + O=C(O)c1c[c]ccc1 | 450.0 |
| amino | C=CCOC(=O)c1cccc(N)c1 | C=CCO[C]=O + Nc1c[c]ccc1 | 450.3 |
| aminomethyl | C=CCOC(=O)c1cccc(CN)c1 | C=CCO[C]=O + NCc1c[c]ccc1 | 450.6 |
| dimethylamino | C=CCOC(=O)c1cccc(N(C)C)c1 | C=CCO[C]=O + CN(C)c1c[c]ccc1 | 450.7 |
| methoxy | C=CCOC(=O)c1cccc(OC)c1 | C=CCO[C]=O + COc1c[c]ccc1 | 450.9 |
| acetamido | C=CCOC(=O)c1cccc(NC(C)=O)c1 | C=CCO[C]=O + CC(=O)Nc1c[c]ccc1 | 451.5 |